Bond strengths, computed (isolated molecules, 298.15 K, machine-learned potential, ±1.8 kJ/mol)

COC#[N+][O-]:

| bond | radicals formed | bond dissociation enthalpy (kJ/mol) |
| --- | --- | --- |
| C-O | [CH3] + [O]C#[N+][O-] | 141 |
| C-O | C[O] + [C]#[N+][O-] | 319 |
| C-H | [CH2]OC#[N+][O-] + [H] | 421 |

COC(=O)C#[N+][O-]:

| bond | radicals formed | bond dissociation enthalpy (kJ/mol) |
| --- | --- | --- |
| C-O | [CH3] + [O]C(=O)C#[N+][O-] | 377 |
| C-O | C[O] + O=[C]C#[N+][O-] | 396 |
| C-C | CO[C]=O + [C]#[N+][O-] | 385 |
| C-H | [CH2]OC(=O)C#[N+][O-] + [H] | 419 |

COCC#[N+][O-]:

| bond | radicals formed | bond dissociation enthalpy (kJ/mol) |
| --- | --- | --- |
| C-O | [CH3] + [O]CC#[N+][O-] | 359 |
| C-O | C[O] + [CH2]C#[N+][O-] | 292 |
| C-C | [CH2]OC + [C]#[N+][O-] | 378 |
| C-H | [CH2]OCC#[N+][O-] + [H] | 410 |
| C-H | CO[CH]C#[N+][O-] + [H] | 347 |